Effects of one substituent (calculated, isolated molecules, 298.15 K, machine-learned potential, ±0.5 kcal/mol)

**Bond dissociation enthalpy**

substituent: molecule, product, bond dissociation enthalpy (kcal/mol)
H: C=C(C)CC=N, C=C(C)CC=[N] + [H], 89.6
nitro: C=C(C)CC(=N)[N+](=O)[O-], C=C(C)CC(=[N])[N+](=O)[O-] + [H], 98.7
carboxymethyl: C=C(C)CC(=N)CC(=O)O, C=C(C)CC(=[N])CC(=O)O + [H], 91.9
vinyl: C=CC(=N)CC(=C)C, C=CC(=[N])CC(=C)C + [H], 91.7
aminomethyl: C=C(C)CC(=N)CN, C=C(C)CC(=[N])CN + [H], 91.3
4-nitrophenyl: C=C(C)CC(=N)c1ccc([N+](=O)[O-])cc1, C=C(C)CC(=[N])c1ccc([N+](=O)[O-])cc1 + [H], 92.4
hydroxymethyl: C=C(C)CC(=N)CO, C=C(C)CC(=[N])CO + [H], 94.3

cyano: CC(=O)NCSCC#N, CC(=O)NCS[CH]C#N + [H], 85.3
acetamido: CC(=O)NCSCNC(C)=O, CC(=O)N[CH]SCNC(C)=O + [H], 91.3
ethynyl: C#CCSCNC(C)=O, C#C[CH]SCNC(C)=O + [H], 84.2
nitro: CC(=O)NCSC[N+](=O)[O-], CC(=O)NCS[CH][N+](=O)[O-] + [H], 90.1
hydroxy: CC(=O)NCSCO, CC(=O)NCS[CH]O + [H], 90.6
methyl: CCSCNC(C)=O, C[CH]SCNC(C)=O + [H], 94.3
amino: CC(=O)NCSCN, CC(=O)NCS[CH]N + [H], 87.9
hydroxymethyl: CC(=O)NCSCCO, CC(=O)NCS[CH]CO + [H], 94.7

**Proton affinity**

substituent: molecule, product, proton affinity (kcal/mol)
benzyl: N#CN1CCN(Cc2ccccc2)CC1, N#C[NH+]1CCN(Cc2ccccc2)CC1, 196.1
methyl: CN1CCN(C#N)CC1, CN1CC[NH+](C#N)CC1, 194.3
carboxy: N#CN1CCN(C(=O)O)CC1, N#C[NH+]1CCN(C(=O)O)CC1, 188.5
amino: N#CN1CCN(N)CC1, N#C[NH+]1CCN(N)CC1, 195.1
fluoro: N#CN1CCN(F)CC1, N#C[NH+]1CCN(F)CC1, 187.0
methylthio: CSN1CCN(C#N)CC1, CSN1CC[NH+](C#N)CC1, 192.4
bromo: N#CN1CCN(Br)CC1, N#C[NH+]1CCN(Br)CC1, 188.5
mercapto: N#CN1CCN(S)CC1, N#C[NH+]1CCN(S)CC1, 190.4